## Reaction energies, computed (gas phase, 298.15 K, machine-learned potential, ±1 kcal/mol)

{"reaction": "CC(CO)P(C)C + Cc1ccc(C)cc1 = Cc1ccc(CC(CO)P(C)C)cc1 + C", "type": "reverse of the exchange of groups with methane", "heat_of_reaction_kcal_per_mol": -3.8, "gibbs_energy_of_reaction_kcal_per_mol": -0.8}
{"reaction": "CP(C)C(CO)Cc1ccc(CCl)cc1 + Cl = Cc1ccc(CC(CO)P(C)C)cc1 + ClCl", "type": "reverse of the chlorination of a saturated carbon", "heat_of_reaction_kcal_per_mol": 27.6, "gibbs_energy_of_reaction_kcal_per_mol": 26.3}
{"reaction": "Cc1ccc(CC(C=O)P(C)C)cc1 + [H][H] = Cc1ccc(CC(CO)P(C)C)cc1", "type": "reverse of the loss of hydrogen from the alcohol", "heat_of_reaction_kcal_per_mol": -16.1, "gibbs_energy_of_reaction_kcal_per_mol": -7.3}
{"reaction": "Cc1ccc(CC(CO)P(C)C)c(Cl)c1 + Cl = Cc1ccc(CC(CO)P(C)C)cc1 + ClCl", "type": "reverse of the chlorination of the aromatic ring", "heat_of_reaction_kcal_per_mol": 29.9, "gibbs_energy_of_reaction_kcal_per_mol": 29.0}
{"reaction": "COC(=O)C1(S)CCC(COc2c(C(F)F)cc(NO)cc2[N+](=O)[O-])SC1 + O = COC(=O)C1(S)CCC(COc2ccc(NO)cc2C(F)F)SC1 + O[N+](=O)[O-]", "type": "reverse of the nitration of the aromatic ring with nitric acid", "heat_of_reaction_kcal_per_mol": 20.6, "gibbs_energy_of_reaction_kcal_per_mol": 18.8}
{"reaction": "COC(=O)C1(S)CCC(COc2ccc(NO)cc2C(F)F)S(=O)C1 + O = COC(=O)C1(S)CCC(COc2ccc(NO)cc2C(F)F)SC1 + OO", "type": "reverse of the oxidation of the sulfur atom with hydrogen peroxide", "heat_of_reaction_kcal_per_mol": 48.7, "gibbs_energy_of_reaction_kcal_per_mol": 47.0}
{"reaction": "COC(=O)C1(S)CSC(COc2ccc(NO)cc2C(F)F)CC1Cl + Cl = COC(=O)C1(S)CCC(COc2ccc(NO)cc2C(F)F)SC1 + ClCl", "type": "reverse of the chlorination of a saturated carbon", "heat_of_reaction_kcal_per_mol": 26.9, "gibbs_energy_of_reaction_kcal_per_mol": 26.2}
{"reaction": "CC1(S)CCC(COc2ccc(NO)cc2C(F)F)SC1 + COC=O = COC(=O)C1(S)CCC(COc2ccc(NO)cc2C(F)F)SC1 + C", "type": "reverse of the exchange of groups with methane", "heat_of_reaction_kcal_per_mol": -8.0, "gibbs_energy_of_reaction_kcal_per_mol": -6.0}